**Conformers of C[C@@H](CC(C)(C)C)[C@@H]1CCCC[C@H]2NCCCC[C@H]12, computed (isolated molecules, atoms numbered as in the SMILES, hydrogens last, from a machine-learned potential, ±0.4 kJ/mol)**

| conformer | shape | energy above the lowest (kJ/mol) |
| --- | --- | --- |
| 1 | C1-C2-C3-C4 -95°; C2-C3-C4-C5 54°; C1-C2-C8-C9 170° | 0.00 |
| 2 | C1-C2-C3-C4 -93°; C2-C3-C4-C5 54°; C1-C2-C8-C9 -84° | 12.10 |
| 3 | C1-C2-C3-C4 -70°; C2-C3-C4-C5 -38°; C1-C2-C8-C9 173° | 14.54 |
| 4 | C1-C2-C3-C4 -166°; C2-C3-C4-C5 -82°; C1-C2-C8-C9 57° | 16.16 |
| 5 | C1-C2-C3-C4 50°; C2-C3-C4-C5 50°; C1-C2-C8-C9 164° | 18.63 |